**Reaction enthalpies from bond strengths (computed, gas phase, 298.15 K, bond dissociation enthalpies in kcal/mol, machine-learned potential, ±0.6 kcal/mol)**

c1ccc(-c2cc3ccccc3[nH]2)cc1 + Cl -> Clc1c(-c2ccccc2)[nH]c2ccccc12 + [H][H]: ΔH 16.7 kcal/mol
  broken: C-H in c1ccc(-c2cc3ccccc3[nH]2)cc1 119.5, Cl-H in Cl 103.0
  formed: C-Cl in Clc1c(-c2ccccc2)[nH]c2ccccc12 101.7, H-H in [H][H] 104.1

CC(=O)OCNC(=O)CC1CC1 + O -> CC(=O)OCNC(=O)O + CC1CC1: ΔH -4.4 kcal/mol
  broken: C-C in CC(=O)OCNC(=O)CC1CC1 85.6, O-H in O 118.6
  formed: C-O in CC(=O)OCNC(=O)O 110.1, C-H in CC1CC1 98.5

CCCOC(=O)c1cccc(O)c1 + F -> Oc1cccc(F)c1 + CCCOC=O: ΔH 18.7 kcal/mol
  broken: C-C in CCCOC(=O)c1cccc(O)c1 107.6, F-H in F 136.3
  formed: C-F in Oc1cccc(F)c1 126.4, C-H in CCCOC=O 98.8